Computed proton affinities of O=[N+]([O-])c1cnc(C(F)(F)F)cn1 (isolated molecules, 298.15 K, ±0.6 kcal/mol)

ion formed: atom; proton affinity (kcal/mol)
O=[N+]([O-])c1cnc(C(F)(F)F)c[nH+]1: N; 188.4
O=[N+]([O-])c1c[nH+]c(C(F)(F)F)cn1: N; 187.4